Heats of reaction (calculated, gas phase, 298.15 K, machine-learned potential, ±0.9 kcal/mol)

reaction: type | reaction enthalpy (kcal/mol) | ΔG (kcal/mol) | log10 K
CC(C)(C)c1cc(N)nc(-c2ccccc2)c1 + ClCl (chlorine) ⇌ CC(C)(C)c1cc(N)nc(-c2cccc(Cl)c2)c1 + Cl (hydrogen chloride): chlorination of the aromatic ring | -29.7 | -29.1 | 21.3
CC(C)(C)c1cc(O)nc(CN)c1 + O[N+](=O)[O-] (nitric acid) ⇌ CC(C)(C)c1cc(O)nc(CN)c1[N+](=O)[O-] + O (water): nitration of the aromatic ring with nitric acid | -22.6 | -20.5 | 15.0
CC(C)(C)c1cc(O)nc(S)c1 + ClCl (chlorine) ⇌ CC(C)(C)c1cc(O)nc(S)c1Cl + Cl (hydrogen chloride): chlorination of the aromatic ring | -24.6 | -23.5 | 17.2
CC(C)(C)c1cc(S(C)(=O)=O)cc(CN)n1 + ClCl (chlorine) ⇌ CC(C)(C)c1cc(S(C)(=O)=O)c(Cl)c(CN)n1 + Cl (hydrogen chloride): chlorination of the aromatic ring | -25.1 | -24.1 | 17.7
CC(C)(C)c1cc(S)cc(Br)n1 + O[N+](=O)[O-] (nitric acid) ⇌ CC(C)(C)c1cc(S)c([N+](=O)[O-])c(Br)n1 + O (water): nitration of the aromatic ring with nitric acid | -21.3 | -19.7 | 14.4
CC(C)c1cc(C#N)nc([N+](=O)[O-])c1 + ClCl (chlorine) ⇌ CC(CCl)c1cc(C#N)nc([N+](=O)[O-])c1 + Cl (hydrogen chloride): chlorination of a saturated carbon | -27.5 | -26.6 | 19.5